A distorted molecule: computed forces (eV/Å, ±0.009) and positions (Å); atoms in the order of the SMILES, hydrogens last

# O=C(Nc1ccc(Cl)cc1)N[C@H]1CO1

Energy above the relaxed shape: 1.441 eV

atom Fx Fy Fz x y z
O1 -2.231 1.235 0.036 1.411 -2.096 -0.242
C2 2.841 -5.868 1.865 0.348 -1.575 0.183
N3 -1.514 7.341 -0.990 -0.026 -0.356 0.156
C4 2.816 -5.706 0.229 0.551 0.820 -0.562
C5 -0.067 1.123 -1.593 0.123 2.025 -0.210
C6 -1.258 3.306 0.924 0.691 3.069 -0.962
C7 -0.110 -3.085 0.872 1.732 2.951 -1.839
Cl8 0.293 1.285 -0.559 2.460 4.179 -2.700
C9 0.523 1.871 -1.124 2.263 1.623 -2.006
C10 -3.097 -0.482 2.066 1.738 0.559 -1.407
N11 0.246 0.758 -0.917 -0.472 -2.382 1.064
C12 0.997 0.504 -1.172 -1.847 -2.079 1.178
C13 -0.279 -1.321 3.073 -2.559 -2.300 2.369
O14 0.131 0.595 0.141 -2.191 -0.984 2.045
H15 0.367 -1.766 -0.371 -0.699 0.088 0.809
H16 -0.212 0.406 0.439 -0.755 2.137 0.388
H17 0.746 -1.076 -0.396 0.235 4.085 -0.772
H18 0.578 0.197 -0.280 3.068 1.463 -2.688
H19 -0.038 0.286 -0.070 2.088 -0.464 -1.491
H20 0.019 0.259 -0.120 -0.205 -3.357 1.079
H21 -0.203 -0.272 -1.042 -2.431 -1.955 0.302
H22 -0.442 0.263 -0.809 -2.003 -2.708 3.246
H23 -0.107 0.146 -0.204 -3.612 -2.545 2.382